Conformers, computed (gas phase, atoms numbered as in the SMILES, hydrogens last, machine-learned potential, ±0.4 kJ/mol)

CCO[C@]1(O)OCC[C@]2(Cl)S[C@H](CC/C=N\O)C[C@]12N

conformer: shape, relative energy (kJ/mol)
- 1: C1-C2-O3-C4 -176°; C2-O3-C4-O5 56°; O3-C4-O5-H26 87°; S11-C12-C13-C14 174°; C12-C13-C14-C15 -69°; O3 on C4 equatorial; O5 on C4 axial; Cl10 on C9 axial; S11 on C9 equatorial; C18 on C19 axial; N20 on C19 equatorial; hydrogen bond O5-H···N20 2.03 Å, 0.00
- 2: C1-C2-O3-C4 -110°; C2-O3-C4-O5 51°; O3-C4-O5-H26 87°; S11-C12-C13-C14 61°; C12-C13-C14-C15 59°; O3 on C4 equatorial; O5 on C4 axial; Cl10 on C9 axial; S11 on C9 equatorial; C18 on C19 axial; N20 on C19 equatorial; hydrogen bond O5-H···N20 2.05 Å, 4.92
- 3: C1-C2-O3-C4 106°; C2-O3-C4-O5 59°; O3-C4-O5-H26 86°; S11-C12-C13-C14 176°; C12-C13-C14-C15 -178°; O3 on C4 equatorial; O5 on C4 axial; Cl10 on C9 axial; S11 on C9 equatorial; C18 on C19 axial; N20 on C19 equatorial; hydrogen bond O5-H···N20 2.05 Å, 7.69
- 4: C1-C2-O3-C4 -112°; C2-O3-C4-O5 53°; O3-C4-O5-H26 87°; S11-C12-C13-C14 171°; C12-C13-C14-C15 70°; O3 on C4 equatorial; O5 on C4 axial; Cl10 on C9 axial; S11 on C9 equatorial; C18 on C19 axial; N20 on C19 equatorial; hydrogen bond O5-H···N20 2.05 Å, 10.95
- 5: C1-C2-O3-C4 106°; C2-O3-C4-O5 60°; O3-C4-O5-H26 77°; S11-C12-C13-C14 62°; C12-C13-C14-C15 179°; O3 on C4 equatorial; O5 on C4 axial; Cl10 on C9 axial; S11 on C9 equatorial; C18 on C19 axial; N20 on C19 equatorial, 18.43

CCO[C@]1(O)OCC[C@]2(Cl)S[C@@H](CC/C=N/O)C[C@@]12N

- 1: C1-C2-O3-C4 -178°; C2-O3-C4-O5 59°; O3-C4-O5-H26 165°; S11-C12-C13-C14 -177°; C12-C13-C14-C15 63°; O3 on C4 equatorial; O5 on C4 axial; Cl10 on C9 axial; S11 on C9 equatorial; C18 on C19 equatorial; N20 on C19 axial, 0.00
- 2: C1-C2-O3-C4 173°; C2-O3-C4-O5 56°; O3-C4-O5-H26 -165°; S11-C12-C13-C14 -175°; C12-C13-C14-C15 -179°, 4.80
- 3: C1-C2-O3-C4 115°; C2-O3-C4-O5 62°; O3-C4-O5-H26 167°; S11-C12-C13-C14 -73°; C12-C13-C14-C15 64°; O3 on C4 equatorial; O5 on C4 axial; Cl10 on C9 axial; S11 on C9 equatorial; C18 on C19 equatorial; N20 on C19 axial, 4.97
- 4: C1-C2-O3-C4 -109°; C2-O3-C4-O5 50°; O3-C4-O5-H26 160°; S11-C12-C13-C14 -170°; C12-C13-C14-C15 -73°; O3 on C4 equatorial; O5 on C4 axial; Cl10 on C9 axial; S11 on C9 equatorial; C18 on C19 equatorial; N20 on C19 axial, 6.46

O=C(O)CCC(=O)NCCCl

- 1: O1-C2-O3-H12 -1°; O1-C2-C4-C5 7°; C2-C4-C5-C6 79°; C4-C5-C6-O7 97°; C5-C6-N8-C9 170°; hydrogen bond N8-H···O1 2.08 Å, 0.00
- 2: O1-C2-O3-H12 -1°; O1-C2-C4-C5 -2°; C2-C4-C5-C6 63°; C4-C5-C6-O7 39°; C5-C6-N8-C9 169°, 2.35
- 3: O1-C2-O3-H12 1°; O1-C2-C4-C5 -7°; C2-C4-C5-C6 -66°; C4-C5-C6-O7 -30°; C5-C6-N8-C9 176°, 4.41
- 4: O1-C2-O3-H12 1°; O1-C2-C4-C5 -1°; C2-C4-C5-C6 -65°; C4-C5-C6-O7 -44°; C5-C6-N8-C9 -173°, 5.69
- 5: O1-C2-O3-H12 0°; O1-C2-C4-C5 0°; C2-C4-C5-C6 -179°; C4-C5-C6-O7 1°; C5-C6-N8-C9 174°, 8.42

CS[C@H]1C[C@H](N)[C@H](O[C@H](C)P(C)C)S1

- 1: C1-S2-C3-C4 75°; C4-C5-N6-H22 -74°; C5-C7-O8-C9 173°; C7-O8-C9-C10 -85°; O8-C9-P11-C12 47°, 0.00
- 2: C1-S2-C3-C4 -176°; C4-C5-N6-H22 -60°; C5-C7-O8-C9 172°; C7-O8-C9-C10 -84°; O8-C9-P11-C12 -54°, 1.02
- 3: C1-S2-C3-C4 -175°; C4-C5-N6-H22 -60°; C5-C7-O8-C9 172°; C7-O8-C9-C10 -82°; O8-C9-P11-C12 -53°, 1.11
- 4: C1-S2-C3-C4 76°; C4-C5-N6-H22 61°; C5-C7-O8-C9 172°; C7-O8-C9-C10 -85°; O8-C9-P11-C12 -54°, 2.41
- 5: C1-S2-C3-C4 -59°; C4-C5-N6-H22 -65°; C5-C7-O8-C9 171°; C7-O8-C9-C10 -85°; O8-C9-P11-C12 -53°, 8.87

CS[C@H]1C[C@H](N)[C@@H](O[C@H](C)P(C)C)S1

- 1: C1-S2-C3-C4 -59°; C4-C5-N6-H22 -60°; C5-C7-O8-C9 -167°; C7-O8-C9-C10 -125°; O8-C9-P11-C12 -50°, 0.00
- 2: C1-S2-C3-C4 -61°; C4-C5-N6-H22 59°; C5-C7-O8-C9 -91°; C7-O8-C9-C10 -84°; O8-C9-P11-C12 -54°, 2.95
- 3: C1-S2-C3-C4 177°; C4-C5-N6-H22 -178°; C5-C7-O8-C9 178°; C7-O8-C9-C10 -121°; O8-C9-P11-C12 52°, 5.42
- 4: C1-S2-C3-C4 -58°; C4-C5-N6-H22 -70°; C5-C7-O8-C9 -141°; C7-O8-C9-C10 70°; O8-C9-P11-C12 -170°, 6.00

CC/C=C/C=C/C=C\c1ccc([N+](=O)[O-])cc1

- 1: C1-C2-C3-C4 122°; C3-C4-C5-C6 -179°; C5-C6-C7-C8 177°; C7-C8-C9-C10 -40°; C11-C12-N13-O14 1°, 0.00
- 2: C1-C2-C3-C4 -1°; C3-C4-C5-C6 179°; C5-C6-C7-C8 -177°; C7-C8-C9-C10 39°; C11-C12-N13-O14 179°, 0.28
- 3: C1-C2-C3-C4 119°; C3-C4-C5-C6 178°; C5-C6-C7-C8 37°; C7-C8-C9-C10 -140°; C11-C12-N13-O14 179°, 15.67
- 4: C1-C2-C3-C4 -119°; C3-C4-C5-C6 178°; C5-C6-C7-C8 37°; C7-C8-C9-C10 41°; C11-C12-N13-O14 180°, 15.77
- 5: C1-C2-C3-C4 -121°; C3-C4-C5-C6 178°; C5-C6-C7-C8 34°; C7-C8-C9-C10 -138°; C11-C12-N13-O14 1°, 15.87